Computed enthalpies of isomers (isolated molecules, 298.15 K)

C12H16O4S (±0.012 eV)

| isomer | enthalpy above the lowest of these (eV) |
| --- | --- |
| COc1ccc([C@H](C[S@@](C)=O)OC(C)=O)cc1 | 0.000 |
| COc1ccc([C@H](C[S@](C)=O)OC(C)=O)cc1 | 0.013 |

C7H8N2O3S (±0.01 eV)

| isomer | enthalpy above the lowest of these (eV) |
| --- | --- |
| CS(=O)(=O)c1cnccc1/C=N\O | 0.086 |
| CS(=O)(=O)c1cnccc1/C=N/O | 0.000 |

C11H13NO3 (±0.011 eV)

| isomer | enthalpy above the lowest of these (eV) |
| --- | --- |
| COCOC(=O)/C=C/c1ccc(N)cc1 | 0.000 |
| COCOC(=O)/C=C\c1ccc(N)cc1 | 0.205 |

C19H27NOS (±0.04 eV)

| isomer | enthalpy above the lowest of these (eV) |
| --- | --- |
| Nc1ccccc1CC(=O)[C@H]1CCCC[C@H]2CCSC[C@@H]2C1 | 0.862 |
| O[C@H](c1ccc2c(n1)CCCC2)[C@@]12CCCSC[C@H]1CCC2 | 0.801 |
| O[C@H]1C[C@H]2CCCN[C@@H]2[C@H](S[C@H]2CCc3ccccc3C2)C1 | 0.674 |
| CC(=O)N[C@]1(Sc2ccccc2)CCCC[C@@H]2CCCC[C@H]21 | 0.577 |
| OCc1c(N[C@H]2CCC[C@H]3CCC[C@H]32)ccc2c1CCSC2 | 1.008 |
| CS[C@H]1CCC[C@H]2C[C@H](Nc3ccccc3)C[C@H](C=O)[C@H]2C1 | 1.288 |
| CC(=O)N[C@H]1CCC[C@H]2CC[C@@H](CCc3ccccc3)S[C@@H]21 | 0.000 |
| c1ccc(CO[C@H]2CCN[C@H]3CCC[C@]34CCCS[C@H]24)cc1 | 1.711 |

C9H9ClO2 (±0.01 eV)

| isomer | enthalpy above the lowest of these (eV) |
| --- | --- |
| O[C@H](Cl)/C=C\Oc1ccccc1 | 0.000 |
| O[C@H](Cl)/C=C/Oc1ccccc1 | 0.009 |

C9H13NO4 (±0.03 eV)

| isomer | enthalpy above the lowest of these (eV) |
| --- | --- |
| CC(=O)NCC(=O)/C=C/COC(C)=O | 0.235 |
| C=C[C@H](O/C=C\NC(C)=O)OC(C)=O | 1.026 |
| CC(=O)NCC(=O)OC(=O)CC1CC1 | 0.430 |
| COC(=O)C[C@H](C)OC(=O)CCC#N | 0.000 |
| NC(=O)CC(=O)OC(=O)CC1CCC1 | 0.151 |
| C=C[C@H](NC(C)=O)O/C=C\CC(=O)O | 0.753 |
| COC(=O)C/C=C/C(=O)CNC(C)=O | 0.342 |
| C=CCCC(=O)OC(=O)CNC(C)=O | 0.157 |
| CC(=O)NC/C=C/C(=O)COC(C)=O | 0.320 |
| COC(=O)CC(=O)/C=C/CNC(C)=O | 0.476 |
| C=CO[C@H](/C=C\NC(C)=O)CC(=O)O | 0.740 |
| C=C[C@H](N/C=C\C(=O)OC)C(=O)OC | 1.128 |

C7H8O (±0.008 eV)

| isomer | enthalpy above the lowest of these (eV) |
| --- | --- |
| CC#C/C=C/[C@H]1CO1 | 0.009 |
| CC#C/C=C\[C@H]1CO1 | 0.000 |

C9H13NOS (±0.01 eV)

| isomer | enthalpy above the lowest of these (eV) |
| --- | --- |
| NC[C@H](Cc1cccs1)[C@H]1CO1 | 0.000 |
| NC[C@H](Cc1cccs1)[C@@H]1CO1 | 0.010 |